Conformers of N#C[C@@H](c1[nH]ncc1OC(F)(F)F)[C@H]1CCc2[nH]cnc2[C@@H]1Cl, calculated (gas phase, atoms numbered as in the SMILES, hydrogens last, from a machine-learned potential, ±0.4 kJ/mol)

conformer	shape	energy above the lowest (kJ/mol)
1	C2-C3-C4-N5 4°; C7-C8-O9-C10 -90°; C8-O9-C10-F11 60°; C2-C3-C14-C15 -59°	0.00
2	C2-C3-C4-N5 7°; C7-C8-O9-C10 64°; C8-O9-C10-F11 57°; C2-C3-C14-C15 -60°	0.22
3	C2-C3-C4-N5 45°; C7-C8-O9-C10 45°; C8-O9-C10-F11 -67°; C2-C3-C14-C15 53°	3.67
4	C2-C3-C4-N5 50°; C7-C8-O9-C10 -81°; C8-O9-C10-F11 -60°; C2-C3-C14-C15 174°	5.59
5	C2-C3-C4-N5 10°; C7-C8-O9-C10 7°; C8-O9-C10-F11 -62°; C2-C3-C14-C15 -59°	5.84